## Conformers (computed, gas phase, atoms numbered as in the SMILES, hydrogens last, from a machine-learned potential, ±0.1 kcal/mol)

### C#CCN(C)[N+](=O)[O-]

| conformer | shape | energy above the lowest (kcal/mol) |
| --- | --- | --- |
| 1 | C2-C3-N4-C5 -62°; C3-N4-N6-O7 26° | 0.00 |
| 2 | C2-C3-N4-C5 57°; C3-N4-N6-O7 23° | 1.16 |

### C[S@](=O)[C@H](C=O)/C=C/[N+](=O)[O-]

| conformer | shape | energy above the lowest (kcal/mol) |
| --- | --- | --- |
| 1 | C1-S2-C4-C5 66°; S2-C4-C5-O6 -102°; S2-C4-C7-C8 -80°; C7-C8-N9-O10 -3° | 0.00 |
| 2 | C1-S2-C4-C5 59°; S2-C4-C5-O6 -107°; S2-C4-C7-C8 111°; C7-C8-N9-O10 -179° | 1.07 |
| 3 | C1-S2-C4-C5 -76°; S2-C4-C5-O6 86°; S2-C4-C7-C8 -82°; C7-C8-N9-O10 179° | 1.18 |
| 4 | C1-S2-C4-C5 -178°; S2-C4-C5-O6 109°; S2-C4-C7-C8 -129°; C7-C8-N9-O10 179° | 1.76 |

### C[S@](=O)[C@H](C=O)/C=C\[N+](=O)[O-]

| conformer | shape | energy above the lowest (kcal/mol) |
| --- | --- | --- |
| 1 | C1-S2-C4-C5 63°; S2-C4-C5-O6 -107°; S2-C4-C7-C8 -78°; C7-C8-N9-O10 180° | 0.00 |
| 2 | C1-S2-C4-C5 -176°; S2-C4-C5-O6 -125°; S2-C4-C7-C8 -108°; C7-C8-N9-O10 -171° | 0.14 |
| 3 | C1-S2-C4-C5 -62°; S2-C4-C5-O6 -75°; S2-C4-C7-C8 -176°; C7-C8-N9-O10 -4° | 2.75 |
| 4 | C1-S2-C4-C5 53°; S2-C4-C5-O6 -98°; S2-C4-C7-C8 -174°; C7-C8-N9-O10 -176° | 2.98 |

### C[S@](=O)[C@@H](C=O)/C=C\[N+](=O)[O-]

| conformer | shape | energy above the lowest (kcal/mol) |
| --- | --- | --- |
| 1 | C1-S2-C4-C5 90°; S2-C4-C5-O6 123°; S2-C4-C7-C8 74°; C7-C8-N9-O10 -6° | 0.00 |
| 2 | C1-S2-C4-C5 163°; S2-C4-C5-O6 112°; S2-C4-C7-C8 108°; C7-C8-N9-O10 167° | 0.22 |
| 3 | C1-S2-C4-C5 -61°; S2-C4-C5-O6 85°; S2-C4-C7-C8 -176°; C7-C8-N9-O10 171° | 1.09 |
| 4 | C1-S2-C4-C5 -69°; S2-C4-C5-O6 -11°; S2-C4-C7-C8 -108°; C7-C8-N9-O10 -167° | 2.65 |